**Tautomeric equilibria (computed, isolated molecules, 298.15 K, ±1.4 to 3 kJ/mol)**

tautomer A                        tautomer B                        ΔH (A to B) (kJ/mol)  ΔG (A to B) (kJ/mol)  B at equilibrium (%)
CN(C)C=C(O)OCS(C)(=O)=O           CN(C)CC(=O)OCS(C)(=O)=O           -87                   -86                   >99
CN(C)CC=CC(=O)CC(=N)O             CN(C)CC=CC(=O)CC(N)=O             -55                   -55                   >99
CN(C)CC=CC(O)=CC(=N)O             CN(C)CC=CC(=O)CC(N)=O             -56                   -59                   >99
CN(C)CC=CC(=O)C=C(N)O             CN(C)CC=CC(=O)CC(N)=O             -17                   -19                   >99
CN(C)CC=CC(O)=CC(N)=O             CN(C)CC=CC(=O)CC(N)=O             10                    11                    1
CS(=O)(=O)c1nccc(C(=N)O)n1        CS(=O)(=O)c1nccc(C(N)=O)n1        -51                   -53                   >99
O=NCCNC1CCC1                      ON=CCNC1CCC1                      -63                   -61                   >99
COCSC=C(N)O                       COCSCC(N)=O                       -75                   -74                   >99
COCSCC(=N)O                       COCSCC(N)=O                       -52                   -51                   >99
O=CC(O)C1CO1                      O=C(CO)C1CO1                      -13                   -13                   >99
OC=C(O)C1CO1                      O=C(CO)C1CO1                      -26                   -27                   >99
OCC(O)=C1CO1                      O=C(CO)C1CO1                      -98                   -96                   >99
CC(O)=NCNC(=O)c1cccc(C(F)(F)F)c1  CC(=O)NCNC(=O)c1cccc(C(F)(F)F)c1  -52                   -57                   >99
C=C(O)NCNC(=O)c1cccc(C(F)(F)F)c1  CC(=O)NCNC(=O)c1cccc(C(F)(F)F)c1  -110                  -113                  >99
CC(=O)NCN=C(O)c1cccc(C(F)(F)F)c1  CC(=O)NCNC(=O)c1cccc(C(F)(F)F)c1  -40                   -43                   >99
CC(O)=NCN=C(O)c1cccc(C(F)(F)F)c1  CC(=O)NCNC(=O)c1cccc(C(F)(F)F)c1  -105                  -108                  >99